## Computed vibrations (gas phase, harmonic)

### OCCc1cnoc1/C=C\N1CCCCC1, C12H18N2O2

Harmonic vibrations (cm^-1): 30, 53, 55, 75, 91, 146, 164, 205, 234, 248, 284, 315, 327, 365, 420, 449, 458, 489, 532, 542, 582, 633, 646, 662, 672, 712, 748, 817, 839, 865, 868, 877, 904, 914, 938, 953, 966, 966, 974, 1003, 1045, 1054, 1080, 1094, 1103, 1134, 1155, 1172, 1194, 1197, 1228, 1236, 1252, 1281, 1290, 1294, 1318, 1344, 1358, 1380, 1387, 1390, 1398, 1410, 1418, 1426, 1435, 1448, 1481, 1485, 1491, 1498, 1502, 1511, 1515, 1527, 1649, 1707, 3020, 3023, 3028, 3040, 3043, 3044, 3049, 3073, 3082, 3086, 3092, 3096, 3102, 3157, 3159, 3184, 3236, 3706
Zero-point energy: 184.6 kcal/mol
Entropy at 298.15 K (vibrations below 60 cm^-1 counted as 60): 507.3 J/(mol K)
Rotational constants (GHz): 0.837, 0.413, 0.328

### OCCc1coc(Br)c1, C6H7BrO2

Harmonic vibrations (cm^-1): 38, 81, 135, 169, 238, 317, 339, 375, 382, 493, 622, 638, 682, 773, 818, 878, 932, 935, 1003, 1050, 1093, 1102, 1142, 1190, 1218, 1250, 1275, 1366, 1384, 1411, 1431, 1482, 1516, 1536, 1640, 3010, 3048, 3102, 3112, 3267, 3282, 3806
Zero-point energy: 76.6 kcal/mol
Entropy at 298.15 K (vibrations below 60 cm^-1 counted as 60): 399.7 J/(mol K)
Rotational constants (GHz): 3.385, 0.450, 0.438

### OCCc1coc(/C=N/O)n1, C6H8N2O3

Harmonic vibrations (cm^-1): 50, 68, 100, 157, 169, 184, 284, 333, 397, 405, 445, 471, 494, 561, 640, 693, 749, 779, 846, 879, 945, 947, 978, 1004, 1028, 1079, 1105, 1143, 1208, 1230, 1247, 1269, 1322, 1368, 1389, 1395, 1446, 1462, 1475, 1520, 1585, 1638, 1686, 3004, 3047, 3098, 3101, 3169, 3299, 3747, 3835
Zero-point energy: 92.2 kcal/mol
Entropy at 298.15 K (vibrations below 60 cm^-1 counted as 60): 422.7 J/(mol K)
Rotational constants (GHz): 2.619, 0.534, 0.452

### OCCc1coc(/C=N\O)n1, C6H8N2O3

Harmonic vibrations (cm^-1): 44, 93, 101, 134, 167, 217, 314, 360, 394, 412, 482, 527, 566, 661, 691, 710, 764, 784, 859, 866, 879, 944, 985, 1009, 1049, 1076, 1104, 1137, 1203, 1223, 1231, 1287, 1337, 1372, 1385, 1391, 1441, 1473, 1520, 1562, 1576, 1628, 1640, 3009, 3052, 3105, 3107, 3220, 3303, 3465, 3806
Zero-point energy: 92.4 kcal/mol
Entropy at 298.15 K (vibrations below 60 cm^-1 counted as 60): 415.3 J/(mol K)
Rotational constants (GHz): 1.697, 0.805, 0.570

### OCCc1cscn1, C5H7NOS

Harmonic vibrations (cm^-1): 48, 154, 160, 294, 322, 463, 499, 568, 581, 672, 712, 744, 831, 841, 880, 901, 934, 969, 1076, 1105, 1156, 1219, 1229, 1268, 1357, 1359, 1393, 1454, 1467, 1473, 1520, 1566, 2999, 3044, 3097, 3098, 3234, 3258, 3725
Zero-point energy: 73.9 kcal/mol
Entropy at 298.15 K (vibrations below 60 cm^-1 counted as 60): 360.5 J/(mol K)
Rotational constants (GHz): 4.683, 1.050, 0.893

### OCCc1n[nH]nc1[C@](O)(C#CCl)c1ccc(F)s1, C11H9ClFN3O2S

Harmonic vibrations (cm^-1): 13, 32, 39, 43, 55, 56, 125, 148, 155, 191, 213, 231, 265, 276, 288, 302, 341, 343, 362, 390, 410, 435, 450, 487, 499, 517, 532, 566, 582, 640, 674, 712, 721, 728, 744, 802, 808, 875, 883, 896, 956, 1010, 1029, 1052, 1076, 1102, 1128, 1158, 1198, 1213, 1222, 1238, 1248, 1257, 1269, 1354, 1365, 1373, 1404, 1406, 1441, 1469, 1471, 1512, 1531, 1545, 1556, 1618, 2287, 3020, 3038, 3081, 3109, 3222, 3246, 3682, 3766, 3803
Zero-point energy: 121.9 kcal/mol
Entropy at 298.15 K (vibrations below 60 cm^-1 counted as 60): 581.5 J/(mol K)
Rotational constants (GHz): 0.302, 0.255, 0.192